Conformers of C/N=C(\CC(=O)O)C(C)(C)C (calculated, gas phase, atoms numbered as in the SMILES, hydrogens last, ±0.1 kcal/mol)

conformer: shape, energy above the lowest (kcal/mol)
- 1: N2-C3-C4-C5 81°; C3-C4-C5-O6 -7°; C4-C5-O7-H17 180°; N2-C3-C8-C9 113°, 0.00
- 2: N2-C3-C4-C5 61°; C3-C4-C5-O6 -136°; C4-C5-O7-H17 178°; N2-C3-C8-C9 -1°, 0.40
- 3: N2-C3-C4-C5 -95°; C3-C4-C5-O6 -137°; C4-C5-O7-H17 179°; N2-C3-C8-C9 11°, 0.62
- 4: N2-C3-C4-C5 -95°; C3-C4-C5-O6 -2°; C4-C5-O7-H17 180°; N2-C3-C8-C9 -63°, 1.82
- 5: N2-C3-C4-C5 80°; C3-C4-C5-O6 -122°; C4-C5-O7-H17 -180°; N2-C3-C8-C9 175°, 2.34